Computed reaction energies (gas phase, 298.15 K, from a machine-learned potential, ±2 kJ/mol)

reaction: type; heat of reaction (kJ/mol)
C#Cc1nnsc1F + hydrogen ([H][H]) ⇌ C=Cc1nnsc1F: hydrogenation of the C#C bond to C=C; -188.0
C#Cc1nnsc1F + methane (C) ⇌ acetylene (C#C) + Cc1nnsc1F: exchange of groups with methane; 12.4